## Proton affinities of CC(=O)Oc1cc(C(C)=O)[nH]n1, calculated (isolated molecules, 298.15 K, ±2 kJ/mol)

ion formed	atom	proton affinity (kJ/mol)
CC(=O)Oc1cc(C(C)=O)[nH][nH+]1	N	900.7
CC(=O)c1cc(OC(C)=[OH+])n[nH]1	O	861.5